# Computed electron affinities of radicals (isolated molecules, 298.15 K, ±2 kJ/mol)

radical: anion | electron affinity (kJ/mol)
[CH2]S(=O)(=O)c1cnc(C)cn1: [CH2-]S(=O)(=O)c1cnc(C)cn1 | 246.6